Computed electron affinities of radicals (gas phase, 298.15 K, ±2 kJ/mol)

| radical | anion | electron affinity (kJ/mol) |
| --- | --- | --- |
| CC#CCOC(=S)[CH]C(N)=O | CC#CCOC(=S)[CH-]C(N)=O | 278.3 |
| CC#CCOC(=S)CC([NH])=O | CC#CCOC(=S)CC([NH-])=O | 305.2 |
| CC(C)(C)c1cccc(S(=O)(=O)[N]CS)c1 | CC(C)(C)c1cccc(S(=O)(=O)[N-]CS)c1 | 332.1 |
| CC(C)(C)c1cccc(S(=O)(=O)NC[S])c1 | CC(C)(C)c1cccc(S(=O)(=O)NC[S-])c1 | 281.5 |